**Electron affinities of radicals, computed (isolated molecules, 298.15 K, ±0.02 eV)**

radical	anion	electron affinity (eV)
[NH]NC(=O)NC(N)=O	[NH-]NC(=O)NC(N)=O	1.554
N[N]C(=O)NC(N)=O	N[N-]C(=O)NC(N)=O	2.171
[CH2]C(=O)Nc1csc(C(=O)O)n1	[CH2-]C(=O)Nc1csc(C(=O)O)n1	2.364
CC(C)c1cccc(C(=O)NC[S])c1	CC(C)c1cccc(C(=O)NC[S-])c1	2.589
[CH2]C(=O)OC=CB(O)O	[CH2-]C(=O)OC=CB(O)O	2.593
CC(C)c1cccc(C(=O)[N]CS)c1	CC(C)c1cccc(C(=O)[N-]CS)c1	3.238
CC(=O)OC=CB([O])O	CC(=O)OC=CB([O-])O	3.285
CC(=O)[N]c1csc(C(=O)O)n1	CC(=O)[N-]c1csc(C(=O)O)n1	3.376
[NH]C(=O)NC(=O)NN	[NH-]C(=O)NC(=O)NN	3.489
NNC(=O)[N]C(N)=O	NNC(=O)[N-]C(N)=O	3.572
CC(N)(Oc1cc(C(=O)O)c(O)nn1)S([NH])(=O)=O	CC(N)(Oc1cc(C(=O)O)c(O)nn1)S([NH-])(=O)=O	3.765
CC(=O)Nc1csc(C([O])=O)n1	CC(=O)Nc1csc(C(=O)[O-])n1	4.054
CC(N)(Oc1cc(C(=O)O)c([O])nn1)S(N)(=O)=O	CC(N)(Oc1cc(C(=O)O)c([O-])nn1)S(N)(=O)=O	4.447
CC(N)(Oc1cc(C([O])=O)c(O)nn1)S(N)(=O)=O	CC(N)(Oc1cc(C(=O)[O-])c(O)nn1)S(N)(=O)=O	5.189